**Calculated enthalpies of isomers (isolated molecules, 298.15 K, ±0.2 kcal/mol)**

C13H15Cl:

| isomer | ΔH relative to the lowest isomer listed (kcal/mol) |
| --- | --- |
| Clc1ccc([C@@H]2C[C@H]2C2CCC2)cc1 | 0.0 |
| Clc1ccc([C@@H]2C[C@@H]2C2CCC2)cc1 | 0.2 |

C10H17NO:

| isomer | ΔH relative to the lowest isomer listed (kcal/mol) |
| --- | --- |
| C=C[C@@H](N/C=C\OC)C1CCC1 | 0.0 |
| C=C[C@@H](N/C=C/OC)C1CCC1 | 3.4 |